Geometry and vibrations, computed (isolated molecules, Å, at the energy minimum)

NC[N@]1C[C@H]1O, C3H8N2O:

Frequencies (harmonic, cm-1): 94, 190, 237, 279, 341, 396, 464, 552, 784, 842, 910, 932, 949, 1053, 1075, 1108, 1117, 1162, 1191, 1269, 1280, 1342, 1397, 1403, 1450, 1501, 1518, 1673, 2996, 3096, 3104, 3162, 3214, 3506, 3591, 3824
Zero-point energy: 75.8 kcal/mol
Entropy at 298.15 K (vibrations below 60 cm^-1 counted as 60): 334.1 J/(mol K)
Rotational constants (GHz): 9.903, 2.038, 1.882

14
NC[N@]1C[C@H]1O
H 0.662 0.040 -2.643
N -0.152 0.173 -0.424
H 0.303 -1.703 0.628
C -0.221 0.865 0.864
C 0.151 -1.270 -0.355
C 1.144 -0.284 -0.837
H -2.210 1.206 0.811
H 0.068 1.900 0.687
H -0.378 -1.885 -1.068
H -1.801 -0.113 1.671
O 1.481 -0.135 -2.172
H 1.992 -0.063 -0.202
N -1.529 0.839 1.463
H 0.489 0.431 1.577

COC(=O)[C@]12CCC[C@@]1(B(O)O)C[C@H]2B(O)O, C9H16B2O6:

Frequencies (harmonic, cm-1): 35, 52, 64, 75, 94, 120, 144, 148, 166, 176, 214, 242, 262, 275, 310, 325, 339, 373, 402, 442, 480, 525, 546, 551, 570, 587, 621, 674, 677, 706, 753, 769, 787, 806, 861, 874, 898, 936, 939, 960, 972, 1010, 1016, 1025, 1039, 1048, 1059, 1087, 1102, 1110, 1135, 1161, 1182, 1185, 1209, 1213, 1219, 1231, 1268, 1272, 1289, 1307, 1332, 1347, 1364, 1383, 1417, 1434, 1451, 1481, 1486, 1494, 1496, 1503, 1509, 1522, 1768, 3030, 3034, 3037, 3054, 3058, 3072, 3087, 3096, 3106, 3113, 3159, 3184, 3712, 3808, 3845, 3895
Zero-point energy: 169.0 kcal/mol
Entropy at 298.15 K (vibrations below 60 cm^-1 counted as 60): 547.8 J/(mol K)
Rotational constants (GHz): 0.574, 0.446, 0.319

33
COC(=O)[C@]12CCC[C@@]1(B(O)O)C[C@H]2B(O)O
H -3.337 1.880 0.671
H 1.801 2.874 -0.326
B 0.215 -0.735 -2.427
H -1.159 -1.426 -0.884
H -2.613 0.460 -0.937
H 0.184 2.580 1.482
O -1.679 0.449 2.906
C 0.173 -0.071 0.162
C -0.935 1.016 0.465
H 1.614 -4.165 0.654
H -0.819 3.183 0.163
C -0.177 2.358 0.474
O 0.923 -2.277 0.467
O -3.185 1.538 1.551
H -1.384 1.497 -1.669
O 1.173 -1.707 -2.492
H 2.045 0.770 0.838
C 1.012 2.136 -0.459
H 2.104 0.258 -0.849
B -1.951 0.960 1.687
C -1.553 0.710 -0.936
H 1.254 -2.166 -1.651
H -0.829 -0.010 2.924
H 2.168 -3.053 1.938
O 0.000 0.049 -3.518
O 0.493 -1.116 2.327
H 0.503 -3.660 1.958
H 0.696 2.172 -1.502
H 0.569 -0.199 -4.251
C 1.329 -3.359 1.321
C 0.506 -1.172 1.118
C 1.474 0.728 -0.093
C -0.616 -0.504 -1.112

C=C[C@H]1N[C@H](B(O)O)C[C@]23CCN[C@H](S(N)(=O)=O)[C@H]2[C@H]13, C11H20BN3O4S:

Frequencies (harmonic, cm-1): 29, 38, 49, 56, 76, 90, 113, 128, 146, 186, 210, 221, 224, 256, 265, 288, 316, 332, 345, 384, 386, 405, 423, 464, 466, 483, 512, 536, 558, 566, 604, 619, 660, 670, 671, 694, 734, 763, 794, 803, 824, 858, 876, 897, 901, 925, 941, 942, 966, 987, 1001, 1013, 1021, 1025, 1031, 1060, 1084, 1091, 1098, 1103, 1114, 1121, 1125, 1164, 1180, 1188, 1206, 1221, 1234, 1247, 1266, 1282, 1300, 1315, 1325, 1333, 1337, 1358, 1361, 1375, 1392, 1397, 1409, 1421, 1454, 1457, 1468, 1478, 1488, 1499, 1511, 1519, 1591, 1692, 3006, 3018, 3034, 3036, 3045, 3047, 3082, 3099, 3100, 3138, 3148, 3151, 3160, 3246, 3506, 3529, 3561, 3640, 3640, 3858
Zero-point energy: 208.8 kcal/mol
Entropy at 298.15 K (vibrations below 60 cm^-1 counted as 60): 598.1 J/(mol K)
Rotational constants (GHz): 0.527, 0.180, 0.161

40
C=C[C@H]1N[C@H](B(O)O)C[C@]23CCN[C@H](S(N)(=O)=O)[C@H]2[C@H]13
H 3.293 0.500 -0.446
C 0.231 0.445 -1.024
B -1.669 0.748 3.520
N -1.938 -0.825 1.596
C -0.915 -0.083 2.400
O -0.953 1.514 4.391
C -2.885 -1.363 -0.605
O -3.022 0.690 3.581
C -0.015 0.812 1.528
H -3.859 -2.349 0.987
H -3.288 0.086 2.868
H -1.780 -1.820 1.703
C 0.572 0.014 0.383
C 1.201 0.166 -2.144
H 1.702 -1.778 0.773
N 2.210 -0.778 -1.768
N 2.926 1.295 -3.878
H -0.242 -1.700 -0.761
H -4.432 -2.777 -0.717
H 0.770 1.236 2.155
C -1.898 -0.534 0.160
C 1.885 -0.710 0.641
H -2.835 -1.242 -1.681
S 1.842 1.770 -2.720
H 0.675 -0.198 -3.030
C -0.496 -0.711 -0.397
H -0.590 1.657 1.145
C 2.878 -0.509 -0.492
H 3.842 1.670 -3.675
H -0.329 1.366 -1.135
H 3.697 -1.220 -0.401
O 2.596 2.403 -1.681
O 0.762 2.447 -3.373
H 2.868 -0.903 -2.523
H -2.188 0.514 0.035
H 2.605 1.559 -4.798
H 2.325 -0.338 1.567
H -0.260 -0.816 2.882
C -3.768 -2.211 -0.080
H -1.520 1.972 5.013

C=C[C@H](N/C=C/N)c1ccc(N)cc1, C11H15N3:

Frequencies (harmonic, cm-1): 32, 44, 68, 89, 123, 144, 185, 218, 249, 266, 281, 319, 343, 376, 394, 413, 416, 432, 530, 571, 612, 645, 650, 689, 730, 747, 761, 807, 824, 831, 849, 857, 925, 942, 952, 969, 980, 1016, 1024, 1033, 1090, 1102, 1141, 1164, 1190, 1199, 1220, 1255, 1296, 1301, 1310, 1317, 1342, 1350, 1366, 1390, 1458, 1470, 1496, 1556, 1636, 1654, 1656, 1673, 1690, 1739, 2951, 3142, 3157, 3159, 3160, 3169, 3179, 3199, 3201, 3236, 3523, 3561, 3564, 3618, 3665
Zero-point energy: 154.2 kcal/mol
Entropy at 298.15 K (vibrations below 60 cm^-1 counted as 60): 495.7 J/(mol K)
Rotational constants (GHz): 0.813, 0.486, 0.355

29
C=C[C@H](N/C=C/N)c1ccc(N)cc1
H -3.818 -0.244 -1.727
C 0.409 -0.038 0.310
H 2.779 -2.394 -1.555
C 0.956 -0.402 -1.057
C 0.095 1.276 0.647
C -1.807 -0.282 -1.932
H 4.298 -1.384 -1.252
H 2.908 0.570 -0.763
N -3.121 -0.385 -2.443
C 2.458 -0.381 -1.028
H 0.200 2.048 -0.102
H 1.140 0.529 -2.863
N -1.054 0.912 4.144
H -0.891 1.863 4.431
C 0.251 -1.024 1.279
H -1.628 -0.870 -1.044
C -0.524 0.602 2.887
H 0.629 -1.426 -1.290
N 0.505 0.529 -2.079
H -0.619 2.619 2.159
H 0.492 -2.053 1.037
H -1.052 1.032 -3.385
C -0.211 -0.716 2.552
H -3.292 0.266 -3.195
H -0.335 -1.500 3.288
H -0.787 0.269 4.870
C 3.219 -1.440 -1.294
C -0.833 0.430 -2.511
C -0.367 1.594 1.917

N#CC/C=C/OCC#N, C6H6N2O:

Frequencies (harmonic, cm-1): 44, 72, 89, 177, 221, 253, 331, 336, 365, 373, 498, 580, 669, 808, 904, 919, 935, 963, 1009, 1044, 1120, 1200, 1255, 1305, 1319, 1350, 1383, 1405, 1473, 1493, 1719, 2298, 2298, 3055, 3059, 3108, 3142, 3205, 3209
Zero-point energy: 70.0 kcal/mol
Entropy at 298.15 K (vibrations below 60 cm^-1 counted as 60): 399.6 J/(mol K)
Rotational constants (GHz): 3.249, 0.755, 0.692

15
N#CC/C=C/OCC#N
O 0.168 1.900 0.431
H 1.435 -1.682 1.415
H 1.312 0.653 1.508
H -0.824 3.105 -0.825
H -0.410 1.527 -1.521
C -0.756 2.040 -0.621
C 0.578 0.634 0.715
N -3.147 1.146 0.006
C -2.093 1.537 -0.265
H -0.568 -0.525 -0.638
N 1.996 -3.029 -1.372
C 1.447 -2.503 -0.500
C 0.740 -1.820 0.588
C 0.176 -0.500 0.144
H -0.054 -2.481 0.936

Cc1coc(S)n1, C4H5NOS:

Frequencies (harmonic, cm-1): 146, 168, 220, 222, 311, 375, 474, 627, 687, 706, 744, 908, 969, 1000, 1027, 1071, 1118, 1202, 1283, 1333, 1425, 1486, 1500, 1554, 1656, 2727, 3052, 3122, 3140, 3304
Zero-point energy: 53.7 kcal/mol
Entropy at 298.15 K (vibrations below 60 cm^-1 counted as 60): 343.7 J/(mol K)
Rotational constants (GHz): 6.690, 1.396, 1.163

12
Cc1coc(S)n1
C 0.706 0.817 -0.811
C -0.625 -1.324 -1.305
N -0.300 -0.183 0.911
H -0.267 -2.292 -0.961
O 0.971 1.552 0.324
H -0.284 0.581 3.432
C 0.328 0.876 1.296
S 0.458 1.554 2.895
H -1.712 -1.329 -1.238
H -0.341 -1.196 -2.347
H 1.128 1.180 -1.728
C -0.063 -0.236 -0.467